Bond lengths and angles (computed, isolated molecules, atoms numbered as in the SMILES, hydrogens last)

FC(F)(F)O[C@H]1NCOC[C@@H]1NCn1cnnc1

bond	length (Å)
F1-C2	1.340
C2-F3	1.322
C2-F4	1.327
C2-O5	1.346
O5-C6	1.434
C6-N7	1.443
N7-C8	1.439
C8-O9	1.419
O9-C10	1.407
C10-C11	1.531
C11-N12	1.455
N12-C13	1.444
C13-N14	1.459
N14:C15	1.363
C15:N16	1.306
N16:N17	1.383
N17:C18	1.306
C11-C6	1.521
C18:N14	1.363

angle	value (degrees)
F1-C2-F3	108.0
F1-C2-F4	106.9
F1-C2-O5	111.6
F3-C2-F4	109.0
F3-C2-O5	107.7
F4-C2-O5	113.5
C2-O5-C6	116.2
O5-C6-N7	108.3
O5-C6-C11	108.1
N7-C6-C11	112.2
C6-N7-C8	110.5
N7-C8-O9	113.3
C8-O9-C10	110.3
O9-C10-C11	112.0

CNc1cccc2nncc(OC)c12

bond	length (Å)
C1-N2	1.439
N2-C3	1.370
C3:C4	1.386
C4:C5	1.407
C5:C6	1.367
C6:C7	1.413
C7:N8	1.369
N8:N9	1.295
N9:C10	1.354
C10:C11	1.378
C11-O12	1.356
O12-C13	1.422
C11:C14	1.414
C14:C3	1.439
C14:C7	1.419

angle	value (degrees)
C1-N2-C3	121.6
N2-C3-C4	120.9
N2-C3-C14	121.0
C4-C3-C14	118.0
C3-C4-C5	121.7
C4-C5-C6	121.3
C5-C6-C7	119.0
C6-C7-N8	115.6
C6-C7-C14	120.8
N8-C7-C14	123.6
C7-N8-N9	119.9
N8-N9-C10	120.3
N9-C10-C11	123.4
C10-C11-O12	123.0